Effects of one substituent (computed, isolated molecules, 298.15 K, ±0.5 kcal/mol)

Bond dissociation enthalpy:

| substituent | molecule | product | bond dissociation enthalpy (kcal/mol) |
| --- | --- | --- | --- |
| aminomethyl | C=CCNCCN | C=C[CH]NCCN + [H] | 76.2 |
| tert-butyl | C=CCNCC(C)(C)C | C=C[CH]NCC(C)(C)C + [H] | 76.6 |
| dimethylamino | C=CCNCN(C)C | C=C[CH]NCN(C)C + [H] | 77.0 |
| amino | C=CCNCN | C=C[CH]NCN + [H] | 77.1 |
| vinyl | C=CCNCC=C | C=C[CH]NCC=C + [H] | 77.1 |
| benzyl | C=CCNCCc1ccccc1 | C=C[CH]NCCc1ccccc1 + [H] | 77.1 |
| isopropyl | C=CCNCC(C)C | C=C[CH]NCC(C)C + [H] | 77.1 |
| ethyl | C=CCNCCC | C=C[CH]NCCC + [H] | 77.2 |
| cyclopropyl | C=CCNCC1CC1 | C=C[CH]NCC1CC1 + [H] | 77.3 |
| H | C=CCNC | C=C[CH]NC + [H] | 77.4 |
| methyl | C=CCNCC | C=C[CH]NCC + [H] | 77.4 |
| hydroxy | C=CCNCO | C=C[CH]NCO + [H] | 77.6 |
| acetyl | C=CCNCC(C)=O | C=C[CH]NCC(C)=O + [H] | 77.8 |
| methoxy | C=CCNCOC | C=C[CH]NCOC + [H] | 77.8 |
| phenyl | C=CCNCc1ccccc1 | C=C[CH]NCc1ccccc1 + [H] | 77.8 |
| methylthio | C=CCNCSC | C=C[CH]NCSC + [H] | 77.9 |
| methoxycarbonyl | C=CCNCC(=O)OC | C=C[CH]NCC(=O)OC + [H] | 78.2 |
| trifluoromethyl | C=CCNCC(F)(F)F | C=C[CH]NCC(F)(F)F + [H] | 78.3 |
| mercapto | C=CCNCS | C=C[CH]NCS + [H] | 78.5 |
| carbamoyl | C=CCNCC(N)=O | C=C[CH]NCC(N)=O + [H] | 78.6 |
| formyl | C=CCNCC=O | C=C[CH]NCC=O + [H] | 79.2 |
| fluoro | C=CCNCF | C=C[CH]NCF + [H] | 79.3 |
| ethynyl | C#CCNCC=C | C#CCN[CH]C=C + [H] | 79.5 |
| acetoxy | C=CCNCOC(C)=O | C=C[CH]NCOC(C)=O + [H] | 79.6 |
| carboxy | C=CCNCC(=O)O | C=C[CH]NCC(=O)O + [H] | 79.6 |
| hydroxymethyl | C=CCNCCO | C=C[CH]NCCO + [H] | 80.0 |
| chloro | C=CCNCCl | C=C[CH]NCCl + [H] | 80.0 |
| cyano | C=CCNCC#N | C=C[CH]NCC#N + [H] | 80.4 |
| methylsulfonyl | C=CCNCS(C)(=O)=O | C=C[CH]NCS(C)(=O)=O + [H] | 80.6 |
| nitro | C=CCNC[N+](=O)[O-] | C=C[CH]NC[N+](=O)[O-] + [H] | 80.7 |
| bromo | C=CCNCBr | C=C[CH]NCBr + [H] | 80.9 |

| substituent | molecule | product | bond dissociation enthalpy (kcal/mol) |
| --- | --- | --- | --- |
| dimethylamino | C=Cc1cc(N(C)C)n[nH]1 | C=Cc1[c]c(N(C)C)n[nH]1 + [H] | 119.9 |
| tert-butyl | C=Cc1cc(C(C)(C)C)n[nH]1 | C=Cc1[c]c(C(C)(C)C)n[nH]1 + [H] | 120.0 |
| cyclopropyl | C=Cc1cc(C2CC2)n[nH]1 | C=Cc1[c]c(C2CC2)n[nH]1 + [H] | 120.3 |
| H | C=Cc1ccn[nH]1 | C=Cc1[c]cn[nH]1 + [H] | 120.6 |
| amino | C=Cc1cc(N)n[nH]1 | C=Cc1[c]c(N)n[nH]1 + [H] | 120.6 |
| acetoxy | C=Cc1cc(OC(C)=O)n[nH]1 | C=Cc1[c]c(OC(C)=O)n[nH]1 + [H] | 121.0 |
| mercapto | C=Cc1cc(S)n[nH]1 | C=Cc1[c]c(S)n[nH]1 + [H] | 121.2 |
| trifluoromethyl | C=Cc1cc(C(F)(F)F)n[nH]1 | C=Cc1[c]c(C(F)(F)F)n[nH]1 + [H] | 121.9 |
| trifluoromethoxy | C=Cc1cc(OC(F)(F)F)n[nH]1 | C=Cc1[c]c(OC(F)(F)F)n[nH]1 + [H] | 122.0 |
| methoxycarbonyl | C=Cc1cc(C(=O)OC)n[nH]1 | C=Cc1[c]c(C(=O)OC)n[nH]1 + [H] | 122.1 |
| fluoro | C=Cc1cc(F)n[nH]1 | C=Cc1[c]c(F)n[nH]1 + [H] | 122.1 |
| methylsulfinyl | C=Cc1cc(S(C)=O)n[nH]1 | C=Cc1[c]c(S(C)=O)n[nH]1 + [H] | 122.8 |
| methylsulfonyl | C=Cc1cc(S(C)(=O)=O)n[nH]1 | C=Cc1[c]c(S(C)(=O)=O)n[nH]1 + [H] | 122.9 |

Deprotonation enthalpy:

| substituent | molecule | product | deprotonation enthalpy (kcal/mol) |
| --- | --- | --- | --- |
| nitro | CC(C)(C[N+](=O)[O-])c1ccccc1 | CC(C)([CH-][N+](=O)[O-])c1ccccc1 | 352.0 |
| formyl | CC(C)(CC=O)c1ccccc1 | CC(C)([CH-]C=O)c1ccccc1 | 358.2 |
| acetyl | CC(=O)CC(C)(C)c1ccccc1 | CC(=O)[CH-]C(C)(C)c1ccccc1 | 360.9 |
| carboxy | CC(C)(CC(=O)O)c1ccccc1 | CC(C)([CH-]C(=O)O)c1ccccc1 | 363.6 |
| methylsulfonyl | CC(C)(CS(C)(=O)=O)c1ccccc1 | CC(C)([CH-]S(C)(=O)=O)c1ccccc1 | 364.2 |
| methoxycarbonyl | COC(=O)CC(C)(C)c1ccccc1 | COC(=O)[CH-]C(C)(C)c1ccccc1 | 366.4 |
| cyano | CC(C)(CC#N)c1ccccc1 | CC(C)([CH-]C#N)c1ccccc1 | 369.6 |
| carbamoyl | CC(C)(CC(N)=O)c1ccccc1 | CC(C)([CH-]C(N)=O)c1ccccc1 | 370.2 |